**Geometry (calculated, gas phase, Å, at the energy minimum)**

27
C9H11N7
H -1.7490 3.9609 2.3368
H 0.7338 -3.7634 -1.6959
N 1.3517 0.3509 0.2390
H 0.7414 -4.9616 -0.3940
C -1.2686 -3.1211 0.1114
H 2.0733 -3.8077 -0.5410
C 0.6305 3.8617 -0.0610
C -1.6279 2.5575 0.7198
C 0.9129 0.1702 -1.0225
H -2.5375 2.0353 0.9849
H -1.5645 -4.1341 0.3779
N 1.0662 1.1026 -2.0810
N 1.1564 -0.7979 0.8421
H 0.3282 5.1603 1.6204
C 0.2378 -2.9805 0.2460
C 0.9988 -3.9368 -0.6548
C -1.1899 3.6410 1.4703
C -0.0360 4.3054 1.0694
H 1.5168 4.3471 -0.4406
N 0.7900 2.3033 -1.9006
H -1.5722 -2.9261 -0.9155
N 0.4748 -1.0585 -1.2531
N 0.6266 -1.6041 -0.0582
H 0.5412 -3.1092 1.2832
H -1.7843 -2.4225 0.7672
C 0.1284 2.7348 -0.7001
N -0.9789 2.0925 -0.3501
SMILES: CC(C)n1nnc(/N=N\c2ccccn2)n1

32
C7H14N10O
H 0.9049 2.0559 -3.6059
C -0.2190 -2.0382 2.6260
N 0.1185 0.2325 1.8642
H -3.7555 0.9723 0.7795
C -1.8997 0.7592 1.4617
H -0.6410 -2.2137 3.6112
N -1.3757 -0.3701 -1.3779
N -0.7012 -0.7579 2.1388
H 2.4734 0.7187 -2.2028
N -0.6691 0.6767 -1.7621
C -0.0547 -3.1914 0.5305
N -0.6266 1.2223 1.4347
H 0.9625 -2.7991 0.5085
H -1.8211 -2.6387 -0.4012
N 0.5839 0.3915 -1.5193
H 0.4839 3.0379 -2.2019
N -0.8247 -2.5064 -0.4647
C 1.6983 1.3212 -1.7295
H 0.8646 -1.9215 2.6776
H 2.1310 3.0803 -2.8433
N -1.9868 -0.4852 1.9122
C 1.2705 2.4407 -2.6568
H 2.4591 1.0006 0.2659
N 0.7763 -0.8149 -0.9875
O -0.6098 -3.1135 1.8404
C -0.4739 -1.2571 -0.9100
H 1.4153 2.4111 0.1067
H 3.0699 2.4568 -0.5398
N -2.9752 1.5250 1.0944
H -2.7218 2.2308 0.4219
H -0.0489 -4.2555 0.3139
C 2.1929 1.8297 -0.3854
SMILES: CC(C)n1nnc(NCOCn2nnc(N)n2)n1